Heats of reaction, calculated (isolated molecules, 298.15 K, machine-learned potential, ±3 kJ/mol)

reaction,type,reaction enthalpy (kJ/mol),ΔG (kJ/mol)
Cc1cscc1CN + O[N+](=O)[O-] (nitric acid) -> Cc1csc([N+](=O)[O-])c1CN + O (water),nitration of the aromatic ring with nitric acid,-112.6,-105.7
Cc1cscc1CN + ClCl (chlorine) -> NCc1cscc1CCl + Cl (hydrogen chloride),chlorination of a saturated carbon,-117.9,-114.5
Cc1cscc1CN + C (methane) -> CN (methylamine) + Cc1cscc1C,exchange of groups with methane,16.6,9.6
Cc1cscc1CN + ClCl (chlorine) -> Cc1csc(Cl)c1CN + Cl (hydrogen chloride),chlorination of the aromatic ring,-109.9,-108.2
Cc1cscc1CN + O[N+](=O)[O-] (nitric acid) -> Cc1c(CN)csc1[N+](=O)[O-] + O (water),nitration of the aromatic ring with nitric acid,-112.7,-106.3
Cc1cscc1CN + ClCl (chlorine) -> Cc1c(CN)csc1Cl + Cl (hydrogen chloride),chlorination of the aromatic ring,-110.5,-109.3
Cc1cscc1CN + ClCl (chlorine) -> Cc1cscc1C(N)Cl + Cl (hydrogen chloride),chlorination of a saturated carbon,-143.5,-139.9
N#CC1COCC1C(F)(F)[N+](=O)[O-] + 3 [H][H] (hydrogen) -> N#CC1COCC1C(N)(F)F + 2 O (water),reduction of the nitro group with hydrogen,-516.8,-503.3
N#CC1COCC1C(F)(F)[N+](=O)[O-] + ClCl (chlorine) -> N#CC1COCC1(Cl)C(F)(F)[N+](=O)[O-] + Cl (hydrogen chloride),chlorination of a saturated carbon,-95.1,-92.5
N#CC1COCC1C(F)(F)[N+](=O)[O-] + C (methane) -> CC1COCC1C#N + O=[N+]([O-])C(F)F,exchange of groups with methane,30.0,13.8
N#CC1COCC1C(F)(F)[N+](=O)[O-] + O (water) -> NC(=O)C1COCC1C(F)(F)[N+](=O)[O-],addition of water to the C≡N bond,-90.6,-43.4
N#CC1COCC1C(F)(F)[N+](=O)[O-] + C (methane) -> C#N (hydrogen cyanide) + CC1COCC1C(F)(F)[N+](=O)[O-],exchange of groups with methane,20.4,17.2
N#CC1COCC1C(F)(F)[N+](=O)[O-] + ClCl (chlorine) -> N#CC1C(Cl)OCC1C(F)(F)[N+](=O)[O-] + Cl (hydrogen chloride),chlorination of a saturated carbon,-127.3,-125.6
CC(=O)OC=CCOC(C)=O + [H][H] (hydrogen) -> CC(=O)OCCCOC(C)=O,hydrogenation of the C=C bond,-130.4,-86.1
CC(=O)OC=CCOC(C)=O + Br (hydrogen bromide) -> CC(=O)OCCC(Br)OC(C)=O,addition of hydrogen bromide to the C=C bond,-80.2,-29.4
CC(=O)OC=CCOC(C)=O + O (water) -> CC(=O)OCCC(O)OC(C)=O,addition of water to the C=C bond,-83.4,-33.4
CC(=O)OC=CCOC(C)=O + ClCl (chlorine) -> CC(=O)OC=CCOC(=O)CCl + Cl (hydrogen chloride),chlorination of a saturated carbon,-96.3,-91.7
CC(=O)OC=CCOC(C)=O + BrBr (bromine) -> CC(=O)OCC(Br)C(Br)OC(C)=O,addition of bromine to the C=C bond,-115.3,-61.6
CC(=O)OC=CCOC(C)=O + ClCl (chlorine) -> CC(=O)OCC=COC(=O)CCl + Cl (hydrogen chloride),chlorination of a saturated carbon,-95.0,-88.3
CC(=O)OC=CCOC(C)=O + Cl (hydrogen chloride) -> CC(=O)OCCC(Cl)OC(C)=O,addition of hydrogen chloride to the C=C bond,-62.7,-14.0
CC(=O)OC=CCOC(C)=O + C (methane) -> C=COC(C)=O (vinyl acetate) + CCOC(C)=O (ethyl acetate),exchange of groups with methane,12.3,1.7
CCc1ccc2nc(C(C)=O)[nH]c2c1 + O[N+](=O)[O-] (nitric acid) -> CCc1cc([N+](=O)[O-])c2nc(C(C)=O)[nH]c2c1 + O (water),nitration of the aromatic ring with nitric acid,-107.8,-102.1
CCc1ccc2nc(C(C)=O)[nH]c2c1 + C#N (hydrogen cyanide) -> CCc1ccc2nc(C(C)(O)C#N)[nH]c2c1,addition of hydrogen cyanide to the carbonyl group,-26.3,23.1
CCc1ccc2nc(C(C)=O)[nH]c2c1 + ClCl (chlorine) -> CCc1cc(Cl)c2nc(C(C)=O)[nH]c2c1 + Cl (hydrogen chloride),chlorination of the aromatic ring,-118.5,-116.4
CCc1ccc2nc(C(C)=O)[nH]c2c1 + CN (methylamine) -> CCc1ccc2nc(C(C)=NC)[nH]c2c1 + O (water),imine formation with methylamine,-12.6,-7.5
CCc1ccc2nc(C(C)=O)[nH]c2c1 + [H][H] (hydrogen) -> CCc1ccc2nc(C(C)O)[nH]c2c1,hydrogenation of the C=O bond,-48.1,-10.4
CCc1ccc2nc(C(C)=O)[nH]c2c1 + O[N+](=O)[O-] (nitric acid) -> CCc1ccc2nc(C(C)=O)[nH]c2c1[N+](=O)[O-] + O (water),nitration of the aromatic ring with nitric acid,-122.0,-112.9
CCc1ccc2nc(C(C)=O)[nH]c2c1 + ClCl (chlorine) -> CC(=O)c1nc2ccc(C(C)Cl)cc2[nH]1 + Cl (hydrogen chloride),chlorination of a saturated carbon,-125.4,-121.2
CCc1ccc2nc(C(C)=O)[nH]c2c1 + CO (methanol) -> CCc1ccc2nc(C(C)(O)OC)[nH]c2c1,addition of methanol to the carbonyl group,-30.4,26.9
O=C(OCO)C(O)C1CC1 + [H][H] (hydrogen) -> CCCC(O)C(=O)OCO,opening of the three-membered ring with hydrogen,-152.0,-120.1
O=C(OCO)C(O)C1CC1 -> O=COC(=O)C(O)C1CC1 + [H][H] (hydrogen),loss of hydrogen from the alcohol,64.8,24.8
O=C(OCO)C(O)C1CC1 -> O=C(OCO)C(=O)C1CC1 + [H][H] (hydrogen),loss of hydrogen from the alcohol,81.4,44.0
O=C(OCO)C(O)C1CC1 + ClCl (chlorine) -> O=C(OCO)C(O)(Cl)C1CC1 + Cl (hydrogen chloride),chlorination of a saturated carbon,-125.8,-122.0
O=C(OCO)C(O)C1CC1 + C (methane) -> CC(O)C1CC1 + O=COCO,exchange of groups with methane,35.3,26.1
O=C(OCO)C(O)C1CC1 -> O=C(C=C1CC1)OCO + O (water),loss of water,78.3,29.5
O=C(OCO)C(O)C1CC1 + C (methane) -> CC1CC1 (methylcyclopropane) + O=C(CO)OCO,exchange of groups with methane,27.7,17.3
O=C(OCO)C(O)C1CC1 + [H][H] (hydrogen) -> CC(C)C(O)C(=O)OCO,opening of the three-membered ring with hydrogen,-160.0,-126.6
CP(C)CC(O)C(O)CCl + C (methane) -> CC(O)C(O)CP(C)C + CCl (chloromethane),exchange of groups with methane,16.1,8.3
CP(C)CC(O)C(O)CCl -> CP(C)CC(=O)C(O)CCl + [H][H] (hydrogen),loss of hydrogen from the alcohol,60.8,23.7
CP(C)CC(O)C(O)CCl + ClCl (chlorine) -> CP(C)CC(O)C(O)C(Cl)Cl + Cl (hydrogen chloride),chlorination of a saturated carbon,-109.7,-105.5
CP(C)CC(O)C(O)CCl + ClCl (chlorine) -> CP(C)CC(O)(Cl)C(O)CCl + Cl (hydrogen chloride),chlorination of a saturated carbon,-136.3,-132.3
CP(C)CC(O)C(O)CCl -> CP(C)CC(O)C=CCl + O (water),loss of water,57.3,9.0
CP(C)CC(O)C(O)CCl -> C=C(O)C(O)CP(C)C + Cl (hydrogen chloride),loss of hydrogen chloride,48.6,3.0
CP(C)CC(O)C(O)CCl -> CP(C)CC(O)C(=O)CCl + [H][H] (hydrogen),loss of hydrogen from the alcohol,76.1,38.2
CP(C)CC(O)C(O)CCl + O (water) -> CP(C)CC(O)C(O)CO + Cl (hydrogen chloride),exchange of chlorine for hydroxyl,17.9,19.2
CC(=O)Oc1cc(CN)ccc1N(C)C + O[N+](=O)[O-] (nitric acid) -> CC(=O)Oc1cc(CN)cc([N+](=O)[O-])c1N(C)C + O (water),nitration of the aromatic ring with nitric acid,-108.0,-102.6
CC(=O)Oc1cc(CN)ccc1N(C)C + ClCl (chlorine) -> CC(=O)Oc1cc(C(N)Cl)ccc1N(C)C + Cl (hydrogen chloride),chlorination of a saturated carbon,-138.5,-134.5
CC(=O)Oc1cc(CN)ccc1N(C)C + ClCl (chlorine) -> CC(=O)Oc1c(N(C)C)ccc(CN)c1Cl + Cl (hydrogen chloride),chlorination of the aromatic ring,-121.7,-118.3
CC(=O)Oc1cc(CN)ccc1N(C)C + ClCl (chlorine) -> CN(C)c1ccc(CN)cc1OC(=O)CCl + Cl (hydrogen chloride),chlorination of a saturated carbon,-97.1,-91.9
CC(=O)Oc1cc(CN)ccc1N(C)C + O (water) -> CC(=O)O (acetic acid) + CN(C)c1ccc(CN)cc1O,hydrolysis of the C(=O)-O bond,-18.7,-25.7
CC(=O)Oc1cc(CN)ccc1N(C)C + C (methane) -> CC (ethane) + CN(C)c1ccc(CN)cc1OC=O,exchange of groups with methane,43.0,41.9
CC(=O)Oc1cc(CN)ccc1N(C)C + O[N+](=O)[O-] (nitric acid) -> CC(=O)Oc1c(N(C)C)ccc(CN)c1[N+](=O)[O-] + O (water),nitration of the aromatic ring with nitric acid,-109.9,-101.7
CC(=O)Oc1cc(CN)ccc1N(C)C + ClCl (chlorine) -> CC(=O)Oc1cc(CN)cc(Cl)c1N(C)C + Cl (hydrogen chloride),chlorination of the aromatic ring,-112.0,-110.2
CCC(C)(C)CN(C)C + ClCl (chlorine) -> CCC(C)(CCl)CN(C)C + Cl (hydrogen chloride),chlorination of a saturated carbon,-125.3,-121.5
CCC(C)(C)CN(C)C + C (methane) -> CC(C)CN(C)C + CCC (propane),exchange of groups with methane,9.1,-0.8
CCC(C)(C)CN(C)C + ClCl (chlorine) -> CN(C)CC(C)(C)CCCl + Cl (hydrogen chloride),chlorination of a saturated carbon,-120.6,-120.3